**Effects of one substituent, computed (gas phase, 298.15 K, ±0.6 kcal/mol)**

**Bond dissociation enthalpy**

| substituent | molecule | product | bond dissociation enthalpy (kcal/mol) |
| --- | --- | --- | --- |
| ethyl | CCCNC(=O)NCN(C)C | CCC[N]C(=O)NCN(C)C + [H] | 104.2 |
| cyano | CN(C)CNC(=O)NCC#N | CN(C)CNC(=O)[N]CC#N + [H] | 105.6 |
| trifluoromethyl | CN(C)CNC(=O)NCC(F)(F)F | CN(C)CNC(=O)[N]CC(F)(F)F + [H] | 105.0 |
| ethynyl | C#CCNC(=O)NCN(C)C | C#CC[N]C(=O)NCN(C)C + [H] | 104.8 |
| acetamido | CC(=O)NCNC(=O)NCN(C)C | CC(=O)NC[N]C(=O)NCN(C)C + [H] | 105.8 |
| methylsulfonyl | CN(C)CNC(=O)NCS(C)(=O)=O | CN(C)CNC(=O)[N]CS(C)(=O)=O + [H] | 108.0 |
| mercapto | CN(C)CNC(=O)NCS | CN(C)CNC(=O)[N]CS + [H] | 104.2 |
| methoxycarbonyl | COC(=O)CNC(=O)NCN(C)C | COC(=O)C[N]C(=O)NCN(C)C + [H] | 106.5 |
| tert-butyl | CN(C)CNC(=O)NCC(C)(C)C | CN(C)CNC(=O)[N]CC(C)(C)C + [H] | 104.3 |
| aminomethyl | CN(C)CNC(=O)NCCN | CN(C)CNC(=O)[N]CCN + [H] | 104.4 |
| dimethylamino | CN(C)CNC(=O)NCN(C)C | CN(C)C[N]C(=O)NCN(C)C + [H] | 105.3 |
| carbamoyl | CN(C)CNC(=O)NCC(N)=O | CN(C)CNC(=O)[N]CC(N)=O + [H] | 105.1 |
| carboxy | CN(C)CNC(=O)NCC(=O)O | CN(C)CNC(=O)[N]CC(=O)O + [H] | 105.4 |
| benzyl | CN(C)CNC(=O)NCCc1ccccc1 | CN(C)CNC(=O)[N]CCc1ccccc1 + [H] | 106.5 |
| methoxy | COCNC(=O)NCN(C)C | COC[N]C(=O)NCN(C)C + [H] | 105.7 |
| amino | CN(C)CNC(=O)NCN | CN(C)CNC(=O)[N]CN + [H] | 105.3 |
| nitro | CN(C)CNC(=O)NC[N+](=O)[O-] | CN(C)CNC(=O)[N]C[N+](=O)[O-] + [H] | 109.6 |
| fluoro | CN(C)CNC(=O)NCF | CN(C)CNC(=O)[N]CF + [H] | 106.2 |
| acetoxy | CC(=O)OCNC(=O)NCN(C)C | CC(=O)OC[N]C(=O)NCN(C)C + [H] | 104.5 |
| bromo | CN(C)CNC(=O)NCBr | CN(C)CNC(=O)[N]CBr + [H] | 106.0 |

| substituent | molecule | product | bond dissociation enthalpy (kcal/mol) |
| --- | --- | --- | --- |
| acetamido | CC(=O)Nc1cccc(S(C)(=O)=O)c1 | CC(=O)Nc1cc[c]c(S(C)(=O)=O)c1 + [H] | 115.0 |
| chloromethyl | CS(=O)(=O)c1cccc(CCl)c1 | CS(=O)(=O)c1[c]ccc(CCl)c1 + [H] | 114.8 |
| vinyl | C=Cc1cccc(S(C)(=O)=O)c1 | C=Cc1cc[c]c(S(C)(=O)=O)c1 + [H] | 114.8 |
| hydroxymethyl | CS(=O)(=O)c1cccc(CO)c1 | CS(=O)(=O)c1[c]ccc(CO)c1 + [H] | 114.8 |
| propynyl | CC#Cc1cccc(S(C)(=O)=O)c1 | CC#Cc1cc[c]c(S(C)(=O)=O)c1 + [H] | 114.8 |
| acetoxy | CC(=O)Oc1cccc(S(C)(=O)=O)c1 | CC(=O)Oc1cc[c]c(S(C)(=O)=O)c1 + [H] | 115.4 |
| methylthio | CSc1cccc(S(C)(=O)=O)c1 | CSc1cc[c]c(S(C)(=O)=O)c1 + [H] | 115.1 |
| H | CS(=O)(=O)c1ccccc1 | CS(=O)(=O)c1[c]cccc1 + [H] | 114.4 |
| dimethylamino | CN(C)c1cccc(S(C)(=O)=O)c1 | CN(C)c1cc[c]c(S(C)(=O)=O)c1 + [H] | 115.5 |
| carboxy | CS(=O)(=O)c1cccc(C(=O)O)c1 | CS(=O)(=O)c1[c]ccc(C(=O)O)c1 + [H] | 114.7 |
| chloro | CS(=O)(=O)c1cccc(Cl)c1 | CS(=O)(=O)c1[c]ccc(Cl)c1 + [H] | 115.2 |

**Hydrolysis of the C(=O)-O bond with O**

| substituent | molecule | product | reaction enthalpy (kcal/mol) |
| --- | --- | --- | --- |
| dimethylamino | CN(C)COC(=O)c1cccc(F)c1 | CN(C)CO + O=C(O)c1cccc(F)c1 | 4.9 |
| ethynyl | C#CCOC(=O)c1cccc(F)c1 | C#CCO + O=C(O)c1cccc(F)c1 | 3.3 |
| acetamido | CC(=O)NCOC(=O)c1cccc(F)c1 | CC(=O)NCO + O=C(O)c1cccc(F)c1 | 3.0 |
| fluoro | O=C(OCF)c1cccc(F)c1 | O=C(O)c1cccc(F)c1 + OCF | -0.3 |
| methyl | CCOC(=O)c1cccc(F)c1 | CCO + O=C(O)c1cccc(F)c1 | 5.1 |
| isopropyl | CC(C)COC(=O)c1cccc(F)c1 | CC(C)CO + O=C(O)c1cccc(F)c1 | 5.3 |
| bromo | O=C(OCBr)c1cccc(F)c1 | O=C(O)c1cccc(F)c1 + OCBr | 0.7 |
| hydroxymethyl | O=C(OCCO)c1cccc(F)c1 | O=C(O)c1cccc(F)c1 + OCCO | 3.9 |
| chloro | O=C(OCCl)c1cccc(F)c1 | O=C(O)c1cccc(F)c1 + OCCl | 0.6 |
| trifluoromethyl | O=C(OCC(F)(F)F)c1cccc(F)c1 | O=C(O)c1cccc(F)c1 + OCC(F)(F)F | 1.9 |
| phenyl | O=C(OCc1ccccc1)c1cccc(F)c1 | O=C(O)c1cccc(F)c1 + OCc1ccccc1 | 4.6 |
| amino | NCOC(=O)c1cccc(F)c1 | NCO + O=C(O)c1cccc(F)c1 | 4.2 |
| acetyl | CC(=O)COC(=O)c1cccc(F)c1 | CC(=O)CO + O=C(O)c1cccc(F)c1 | 0.7 |
| cyclopropyl | O=C(OCC1CC1)c1cccc(F)c1 | O=C(O)c1cccc(F)c1 + OCC1CC1 | 4.5 |
| vinyl | C=CCOC(=O)c1cccc(F)c1 | C=CCO + O=C(O)c1cccc(F)c1 | 4.1 |
| cyano | N#CCOC(=O)c1cccc(F)c1 | N#CCO + O=C(O)c1cccc(F)c1 | 2.3 |
| carboxy | O=C(O)COC(=O)c1cccc(F)c1 | O=C(O)CO + O=C(O)c1cccc(F)c1 | 1.2 |
| methylthio | CSCOC(=O)c1cccc(F)c1 | CSCO + O=C(O)c1cccc(F)c1 | 2.2 |
| nitro | O=C(OC[N+](=O)[O-])c1cccc(F)c1 | O=C(O)c1cccc(F)c1 + O=[N+]([O-])CO | -0.3 |
| formyl | O=CCOC(=O)c1cccc(F)c1 | O=C(O)c1cccc(F)c1 + O=CCO | 0.7 |